Geometry and vibrations, calculated (gas phase, Å, at the energy minimum):

**C#CCNC(=O)[C@H](N)C(C)(C)C, C9H16N2O**

28
C#CCNC(=O)[C@H](N)C(C)(C)C
H 0.8439 0.2079 -2.4484
O -1.6334 -1.2010 1.1291
H 2.9172 -1.7237 -0.0405
H 0.5670 -2.2668 -2.0888
C -3.1944 2.4595 -1.0386
N 1.4714 0.5205 1.4843
H 2.4550 0.3679 1.3131
C -0.8004 -0.3101 1.1420
C 1.0051 -0.8180 -0.5611
H -0.3609 1.6575 1.2078
N -1.1112 0.9970 1.3345
H 0.8758 -1.5396 1.4547
C -2.8914 1.9952 0.0311
H 3.0512 -0.0374 -0.5809
H 1.3573 0.5593 2.4894
H -3.1008 0.5746 1.5657
C 0.3357 -2.1072 -1.0349
C 0.6858 -0.5910 0.9410
H 2.7374 -1.3105 -1.7444
C 0.5244 0.3538 -1.4158
H -0.7438 -2.0682 -0.9140
H 0.7048 -2.9665 -0.4728
H 0.9406 1.2970 -1.0620
H -3.4696 2.8610 -1.9821
H -0.5631 0.4342 -1.4109
C -2.4871 1.4414 1.3279
C 2.5182 -0.9770 -0.7301
H -2.6346 2.1902 2.1047

Harmonic vibrations (cm^-1): 23, 47, 55, 96, 173, 226, 229, 251, 263, 270, 294, 297, 306, 326, 339, 379, 387, 424, 461, 545, 561, 644, 645, 669, 681, 719, 801, 861, 905, 936, 944, 954, 957, 967, 1042, 1044, 1056, 1115, 1118, 1168, 1244, 1255, 1275, 1298, 1307, 1364, 1367, 1386, 1400, 1408, 1433, 1477, 1487, 1494, 1496, 1511, 1518, 1529, 1552, 1662, 1744, 2177, 3011, 3023, 3030, 3034, 3068, 3098, 3102, 3105, 3108, 3114, 3122, 3142, 3463, 3511, 3597, 3600
Zero-point energy: 638 kJ/mol
Entropy at 298.15 K (vibrations below 60 cm^-1 counted as 60): 482.7 J/(mol K)
Rotational constants (GHz): 1.422, 0.595, 0.556

**OC/C=C/[C@H](O)C1CC1, C7H12O2**

21
OC/C=C/[C@H](O)C1CC1
H -0.2761 -0.9458 -2.2481
H 2.2295 2.2578 1.1899
H -1.4322 0.0089 -0.3275
H -1.9664 -1.5052 1.4818
H 1.0203 0.2446 1.5096
C 1.5487 2.6951 0.4544
C -1.1091 -2.5779 -0.9938
C 0.3224 0.5461 0.7343
H -0.2516 2.0319 -0.6296
H -1.0070 -3.6488 -0.9129
O 1.0234 3.9339 0.9164
C -0.0002 -1.8056 -1.6553
C -0.7524 -0.4388 0.4084
O -1.4523 -0.7060 1.6209
C 0.4637 1.7226 0.1258
H -2.1185 -2.2253 -1.1527
C -0.1932 -1.7075 -0.1745
H 0.5304 -2.2115 0.4530
H 0.4379 3.7408 1.6517
H 2.1280 2.9447 -0.4334
H 0.8546 -2.3538 -2.0183

Harmonic vibrations (cm^-1): 41, 78, 94, 118, 196, 214, 296, 310, 331, 355, 389, 518, 526, 533, 782, 831, 841, 879, 938, 955, 963, 997, 1043, 1050, 1076, 1080, 1100, 1120, 1139, 1175, 1202, 1220, 1221, 1265, 1301, 1320, 1322, 1363, 1402, 1424, 1450, 1474, 1514, 1518, 1728, 2990, 3024, 3095, 3140, 3145, 3149, 3151, 3164, 3230, 3244, 3822, 3834
Zero-point energy: 477 kJ/mol
Entropy at 298.15 K (vibrations below 60 cm^-1 counted as 60): 416.6 J/(mol K)
Rotational constants (GHz): 3.439, 0.695, 0.611